Calculated positions (Å), displacements from the relaxed shape (Å), forces (eV/Å, ±0.009) and work on the way back, half of force times distance (eV), distorted molecules. Atoms in the order of the SMILES, hydrogens last

OCCCOC(=S)CC(F)F

atom  x (Å)   y (Å)   z (Å)   dx (Å)  dy (Å)  dz (Å)  Fx (eV/Å)  Fy (eV/Å)  Fz (eV/Å)  work (eV)
O1    -2.885  0.216   0.972   0.000   0.000   0.000   -0.022     -0.105     -0.336     0.000
C2    -2.484  -0.089  -0.356  0.000   0.000   0.000   -2.639     -0.753     -1.533     0.000
C3    -1.760  1.075   -1.014  0.000   0.000   0.000   -0.215     -0.020     -0.129     0.000
C4    -0.487  1.444   -0.291  0.000   0.000   0.000   -0.005     -0.047     0.077      0.000
O5    0.430   0.354   -0.501  0.000   0.000   0.000   0.010      -0.013     -0.003     0.000
C6    1.604   0.391   0.111   0.000   0.000   0.000   -0.004     0.004      0.005      0.000
S7    2.148   1.582   1.083   0.000   0.000   0.000   -0.003     0.000      -0.001     0.000
C8    2.383   -0.864  -0.176  0.000   0.000   0.000   0.014      -0.018     -0.003     0.000
C9    2.305   -1.813  0.997   0.000   0.000   0.000   0.024      -0.003     0.015      0.000
F10   1.020   -2.210  1.186   0.000   0.000   0.000   -0.020     -0.003     0.001      0.000
F11   3.031   -2.927  0.721   0.000   0.000   0.000   -0.005     0.017      -0.003     0.000
H12   -3.601  0.852   0.933   0.000   0.000   0.000   0.037      -0.005     -0.008     0.000
H13   -1.816  -0.944  -0.272  0.000   0.000   0.000   -0.175     -0.076     -0.096     0.000
H14   -3.513  -0.450  -1.083  -0.172  -0.060  -0.121  3.008      1.014      2.048      0.413
H15   -2.413  1.951   -1.028  0.000   0.000   0.000   0.014      -0.010     0.001      0.000
H16   -1.531  0.826   -2.052  0.000   0.000   0.000   -0.012     0.001      0.001      0.000
H17   -0.649  1.561   0.779   0.000   0.000   0.000   0.013      0.003      -0.008     0.000
H18   -0.032  2.354   -0.677  0.000   0.000   0.000   -0.011     0.012      -0.019     0.000
H19   1.979   -1.371  -1.050  0.000   0.000   0.000   0.004      -0.004     -0.002     0.000
H20   3.429   -0.615  -0.335  0.000   0.000   0.000   -0.011     0.004      0.001      0.000
H21   2.669   -1.382  1.928   0.000   0.000   0.000   -0.001     0.001      -0.011     0.000

Sum of the work: 0.413 eV. Energy above the relaxed shape: 0.510 eV

COC(Cc1ccc(C#N)cc1)(OC)C(C)=O

atom  x (Å)   y (Å)   z (Å)   dx (Å)  dy (Å)  dz (Å)  Fx (eV/Å)  Fy (eV/Å)  Fz (eV/Å)  work (eV)
C1    0.545   -0.476  -3.698  -0.001  0.003   0.006   0.277      -0.106     0.722      -0.002
O2    1.225   0.047   -2.538  0.016   0.017   0.015   -0.496     -0.471     -0.826     0.014
C3    0.443   -0.037  -1.405  -0.009  -0.023  -0.023  0.047      1.632      1.011      0.031
C4    1.394   0.430   -0.265  -0.021  0.021   0.001   1.076      -2.337     -0.195     0.036
C5    0.821   0.265   1.097   0.002   -0.015  -0.010  -0.623     0.889      0.576      0.010
C6    -0.020  1.281   1.613   0.001   0.014   -0.014  0.085      -2.619     2.056      0.033
C7    -0.632  1.115   2.865   -0.028  -0.008  -0.012  1.623      -0.671     -0.788     0.015
C8    -0.307  -0.043  3.641   0.044   -0.018  0.013   -1.256     2.235      -1.247     0.056
C9    -0.948  -0.161  4.868   0.003   0.019   -0.054  -2.643     -1.116     6.516      0.190
N10   -1.452  -0.310  5.965   -0.014  -0.004  -0.001  2.091      0.723      -4.799     0.014
C11   0.500   -1.012  3.149   0.012   0.007   0.024   1.280      -1.379     -0.857     0.007
C12   1.073   -0.854  1.879   0.008   0.007   0.006   -0.134     -0.298     0.139      0.001
O13   -0.719  0.789   -1.476  -0.020  -0.001  -0.009  0.215      -0.137     -0.052     0.002
C14   -0.484  2.132   -1.874  -0.009  -0.001  -0.009  0.280      -0.170     -0.423     -0.001
C15   -0.073  -1.437  -1.078  -0.026  0.013   -0.001  2.232      -1.456     -0.560     0.038
C16   -1.464  -1.643  -0.681  0.015   0.004   -0.001  -1.666     -0.854     -0.242     0.014
O17   0.760   -2.346  -1.149  0.008   0.009   -0.011  -1.188     0.972      0.174      0.001
H18   0.434   -1.553  -3.596  0.022   0.006   0.033   -0.012     -0.047     -0.079     0.002
H19   -0.421  -0.010  -3.810  0.002   -0.012  0.036   -0.341     0.152      -0.037     0.002
H20   1.154   -0.251  -4.548  -0.036  0.005   0.000   0.387      0.123      -0.385     0.007
H21   1.760   1.421   -0.434  0.025   -0.011  0.028   -0.014     0.608      -0.270     0.007
H22   2.282   -0.269  -0.339  -0.005  -0.033  0.023   -0.884     0.830      -0.088     0.012
H23   -0.206  2.128   1.067   0.018   -0.030  0.018   -0.423     1.866      -1.261     0.043
H24   -1.234  1.899   3.265   0.017   0.008   -0.010  -0.420     0.184      0.290      0.004
H25   0.705   -1.925  3.716   0.023   -0.020  0.004   -0.111     0.472      -0.154     0.006
H26   1.688   -1.654  1.491   -0.019  -0.018  0.013   0.082      0.055      -0.059     0.002
H27   0.108   2.151   -2.801  0.008   -0.031  -0.012  -0.247     0.104      0.220      0.004
H28   -1.469  2.559   -2.048  -0.012  -0.009  -0.027  0.127      0.079      0.055      0.002
H29   0.064   2.711   -1.123  0.015   0.007   -0.026  -0.180     -0.090     0.022      0.002
H30   -1.654  -2.724  -0.449  -0.014  -0.030  -0.005  0.290      1.115      -0.127     0.018
H31   -2.152  -1.321  -1.502  -0.018  0.007   -0.013  0.574      -0.213     0.551      0.009
H32   -1.710  -0.994  0.159   0.003   0.023   -0.020  -0.025     -0.075     0.115      0.002

Sum of the work: 0.583 eV. Energy above the relaxed shape: 0.594 eV

CSC/N=C/CC(C)=O

atom  x (Å)   y (Å)   z (Å)   dx (Å)  dy (Å)  dz (Å)  Fx (eV/Å)  Fy (eV/Å)  Fz (eV/Å)  work (eV)
C1    2.960   0.756   1.051   -0.007  -0.007  -0.041  -0.311     1.096      -1.282     -0.024
S2    2.620   -0.769  0.248   0.008   0.033   -0.025  0.610      -1.698     0.763      0.035
C3    1.794   -0.205  -1.156  0.026   -0.042  0.028   -0.719     0.700      -2.686     0.062
N4    0.530   0.406   -0.860  0.037   -0.023  -0.028  -3.524     -0.161     -0.302     0.059
C5    -0.586  -0.150  -1.331  -0.042  -0.017  -0.033  3.932      2.171      2.103      0.136
C6    -1.928  0.276   -0.951  -0.010  -0.063  -0.021  -0.098     4.248      0.470      0.138
C7    -2.516  -0.636  0.079   -0.007  0.009   0.004   0.332      1.059      -1.102     -0.001
C8    -2.108  -0.484  1.442   -0.046  -0.007  -0.057  2.074      0.010      3.880      0.158
O9    -3.326  -1.419  -0.277  -0.060  0.100   0.004   -1.960     -2.170     -0.579     0.051
H10   2.033   1.289   1.194   -0.012  -0.016  -0.090  -0.172     0.144      0.390      0.018
H11   3.612   1.397   0.450   -0.025  0.030   -0.035  0.056      -0.185     0.060      0.005
H12   3.440   0.503   1.949   -0.014  -0.022  -0.085  0.526      -0.116     1.329      0.059
H13   2.400   0.565   -1.675  0.006   -0.037  -0.033  -0.153     -0.289     0.329      0.001
H14   1.649   -1.006  -1.905  -0.022  0.002   -0.031  0.388      -0.167     0.500      0.012
H15   -0.467  -1.032  -1.845  0.017   -0.016  0.099   0.006      -2.159     -1.572     0.060
H16   -2.617  0.442   -1.797  -0.052  0.090   0.008   0.306      -0.732     0.264      0.040
H17   -1.823  1.366   -0.506  0.016   0.035   -0.015  -0.048     -2.068     -0.554     0.032
H18   -2.449  -1.309  2.149   -0.046  0.006   0.049   0.529      0.861      -1.263     0.041
H19   -2.488  0.437   1.888   -0.014  -0.015  -0.008  -0.403     0.145      -0.314     -0.003
H20   -0.985  -0.283  1.570   -0.010  0.107   0.029   -1.372     -0.687     -0.434     0.036

Sum of the work: 0.914 eV. Energy above the relaxed shape: 0.928 eV